## Dissociation curves, computed (isolated molecules, molecules kept rigid in the shapes that they have in contact, zero with the same shapes far apart, machine-learned potential, ±0.4 kJ/mol)

### FC(F)Cl and CC=O, H···O

distance (Å)  interaction energy (kJ/mol)
1.79          -7.8
1.99          -17.3
2.19          -19.4
2.39          -18.2
2.59          -16.0
2.89          -12.5
3.19          -9.5
3.69          -6.2
4.19          -4.2
5.19          -2.1
6.19          -1.2
8.19          -0.5

### CC(=O)NCP and O, O···H

distance (Å)  interaction energy (kJ/mol)
1.46          -10.7
1.66          -29.8
1.86          -33.8
2.06          -31.8
2.26          -27.6
2.56          -21.1
2.86          -15.8
3.36          -9.8
3.86          -6.3
4.86          -3.1
5.86          -1.7
7.86          -0.7